Geometry, computed (gas phase, Å, at the energy minimum)

N#C[C@](N)(Br)CF, C3H4BrFN2

Rotational constants (GHz): 1.847, 1.659, 1.095

11
N#C[C@](N)(Br)CF
N -1.237 1.344 -2.064
C -0.792 0.654 -1.250
C -0.206 -0.177 -0.197
N 0.980 -0.797 -0.641
Br -1.660 -1.471 0.313
C 0.075 0.685 1.027
F 0.680 -0.097 1.983
H 1.404 -1.330 0.106
H 0.834 -1.383 -1.449
H -0.847 1.096 1.430
H 0.768 1.476 0.742

O=C[C@H]1N[C@@H]1c1ccco1, C7H7NO2

Rotational constants (GHz): 4.486, 0.712, 0.655

17
O=C[C@H]1N[C@@H]1c1ccco1
O -2.737 -2.013 -1.478
C -2.002 -1.177 -1.955
C -1.349 -0.134 -1.131
N -1.853 0.056 0.227
C -0.591 -0.640 0.069
C 0.592 0.074 0.555
C 0.755 1.252 1.206
C 2.168 1.414 1.381
C 2.744 0.323 0.824
O 1.798 -0.510 0.309
H -1.774 -1.170 -3.032
H -0.981 0.750 -1.632
H -2.587 -0.635 0.370
H -0.585 -1.717 0.185
H -0.038 1.906 1.520
H 2.680 2.227 1.863
H 3.762 -0.004 0.719

COCC(OC)(OC)c1ccc([N+](=O)[O-])cc1, C11H15NO5

Rotational constants (GHz): 0.825, 0.259, 0.235

32
COCC(OC)(OC)c1ccc([N+](=O)[O-])cc1
C 1.740 -2.128 2.368
O 1.282 -0.966 1.715
C -0.118 -0.916 1.681
C -0.544 0.312 0.877
O -1.945 0.314 1.011
C -2.589 1.435 0.418
O 0.028 1.499 1.342
C -0.110 1.728 2.736
C -0.113 0.160 -0.572
C -0.857 -0.668 -1.412
C -0.471 -0.871 -2.729
C 0.674 -0.234 -3.184
N 1.088 -0.436 -4.577
O 2.097 0.139 -4.959
O 0.398 -1.166 -5.274
C 1.437 0.587 -2.370
C 1.036 0.780 -1.054
H 1.388 -2.163 3.404
H 1.398 -3.030 1.851
H 2.825 -2.098 2.359
H -0.541 -0.854 2.690
H -0.538 -1.803 1.195
H -2.325 1.534 -0.636
H -2.328 2.357 0.936
H -3.655 1.252 0.509
H 0.560 1.081 3.304
H 0.169 2.764 2.900
H -1.139 1.573 3.063
H -1.751 -1.145 -1.033
H -1.035 -1.501 -3.398
H 2.323 1.056 -2.767
H 1.612 1.409 -0.395

O=COCc1ccc([N+](=O)[O-])cc1, C8H7NO4

Rotational constants (GHz): 2.165, 0.390, 0.352

20
O=COCc1ccc([N+](=O)[O-])cc1
O -1.068 2.351 -2.250
C -1.735 1.397 -2.540
O -2.306 0.549 -1.676
C -2.060 0.830 -0.280
C -0.759 0.229 0.169
C -0.711 -1.115 0.537
C 0.482 -1.699 0.938
C 1.621 -0.909 0.963
N 2.890 -1.515 1.391
O 3.879 -0.799 1.416
O 2.877 -2.698 1.696
C 1.608 0.429 0.604
C 0.405 0.995 0.203
H -1.974 1.089 -3.561
H -2.897 0.373 0.237
H -2.070 1.907 -0.127
H -1.614 -1.710 0.510
H 0.542 -2.735 1.230
H 2.522 1.000 0.639
H 0.368 2.032 -0.098

FC[N@]1C[C@H]1c1ccncc1, C8H9FN2

Rotational constants (GHz): 3.285, 0.562, 0.523

20
FC[N@]1C[C@H]1c1ccncc1
F 0.828 -0.185 -3.464
C 0.908 -1.251 -2.565
N 0.095 -1.080 -1.410
C -1.183 -0.408 -1.565
C -0.042 0.266 -0.871
C -0.017 0.419 0.603
C 0.168 1.672 1.177
C 0.158 1.789 2.562
N -0.019 0.760 3.393
C -0.192 -0.440 2.830
C -0.199 -0.662 1.459
H 0.583 -2.139 -3.102
H 1.949 -1.331 -2.261
H -1.444 -0.037 -2.546
H -1.986 -0.813 -0.965
H 0.426 1.063 -1.435
H 0.321 2.547 0.560
H 0.302 2.756 3.026
H -0.328 -1.267 3.514
H -0.326 -1.659 1.060

CC(=O)O[C@H]1O[C@H]1CCl, C5H7ClO3

Rotational constants (GHz): 2.555, 0.723, 0.608

16
CC(=O)O[C@H]1O[C@H]1CCl
C 1.335 -0.068 -2.449
C 0.916 -0.909 -1.286
O 1.235 -2.044 -1.075
O 0.098 -0.197 -0.454
C -0.322 -0.884 0.683
O 0.412 -0.624 1.854
C -0.927 -0.095 1.742
C -1.017 1.395 1.641
Cl -2.651 1.834 1.073
H 1.844 -0.690 -3.177
H 0.469 0.416 -2.893
H 2.009 0.711 -2.097
H -0.571 -1.919 0.502
H -1.654 -0.568 2.392
H -0.298 1.784 0.931
H -0.877 1.859 2.612